**Computed reaction enthalpies from bond strengths (isolated molecules, 298.15 K, bond dissociation enthalpies in kJ/mol, machine-learned potential, ±2 kJ/mol)**

CP(C)(=O)c1ccc(C2CC2)cc1 + Cl (hydrogen chloride) -> CP(C)(=O)c1ccc(C2CC2)cc1Cl + [H][H] (hydrogen)
Broken: C-H in CP(C)(=O)c1ccc(C2CC2)cc1 465.5, Cl-H in Cl (hydrogen chloride) 431.1
Formed: C-Cl in CP(C)(=O)c1ccc(C2CC2)cc1Cl 398.8, H-H in [H][H] (hydrogen) 435.4
ΔH = 896.6 - 834.2 = 62.4 kJ/mol